A relaxed molecule: calculated positions (Å); atoms in no particular order

atom	x (Å)	y (Å)	z (Å)
F1	-0.789	-1.257	1.798
C2	1.323	-1.772	0.893
C3	-1.025	2.129	-1.161
C4	-0.003	-0.122	-0.121
H5	-0.134	2.620	-0.776
H6	-1.855	2.827	-1.229
H7	-0.659	-2.214	0.038
O8	-2.542	0.022	-0.696
C9	1.242	0.487	0.508
S10	-1.535	0.858	-0.006
H11	0.179	-0.289	-1.186
H12	1.794	-2.296	0.063
H13	-0.848	1.666	-2.131
H14	1.432	-2.340	1.811
O15	1.969	-0.502	1.075
C16	-0.128	-1.450	0.597
O17	1.581	1.633	0.522

Bonds of each atom but hydrogen, with their lengths:
F1: C16 1.384
C2: H12 1.089, H14 1.085, O15 1.436, C16 1.515
C3: H5 1.088, H6 1.087, S10 1.792, H13 1.089
C4: C9 1.522, S10 1.822, H11 1.093, C16 1.515
O8: S10 1.480
C9: C4 1.522, O15 1.352, O17 1.195
S10: C3 1.792, C4 1.822, O8 1.480
O15: C2 1.436, C9 1.352
C16: F1 1.384, C2 1.515, C4 1.515, H7 1.085
O17: C9 1.195

Double bonds: O8=S10, C9=O17

SMILES: C[S@@](=O)[C@H]1C(=O)OC[C@H]1F

Atoms in the order of the SMILES: C3, S10, O8, C4, C9, O17, O15, C2, C16, F1